Torsional energies of CC(C)(C)[C@@H]1C=N1, calculated (isolated molecules, the rest relaxed at each angle, atoms numbered as in the SMILES, hydrogens last, machine-learned potential, ±0.4 kJ/mol):

{"c1_c2_c5_c6_angle_degrees": 0, "energy_kj_per_mol": 2}
{"c1_c2_c5_c6_angle_degrees": 30, "energy_kj_per_mol": 1}
{"c1_c2_c5_c6_angle_degrees": 60, "energy_kj_per_mol": 7}
{"c1_c2_c5_c6_angle_degrees": 90, "energy_kj_per_mol": 7}
{"c1_c2_c5_c6_angle_degrees": 120, "energy_kj_per_mol": 2}
{"c1_c2_c5_c6_angle_degrees": 150, "energy_kj_per_mol": 1}
{"c1_c2_c5_c6_angle_degrees": 180, "energy_kj_per_mol": 7}
{"c1_c2_c5_c6_angle_degrees": 210, "energy_kj_per_mol": 7}
{"c1_c2_c5_c6_angle_degrees": 240, "energy_kj_per_mol": 1}
{"c1_c2_c5_c6_angle_degrees": 270, "energy_kj_per_mol": 1}
{"c1_c2_c5_c6_angle_degrees": 300, "energy_kj_per_mol": 7}
{"c1_c2_c5_c6_angle_degrees": 330, "energy_kj_per_mol": 7}